Molecules relaxed and distorted: computed positions (Å); atoms in the order of the SMILES, hydrogens last

COc1ccc(-n2ccc(=O)cc2)cc1:

Relaxed:
C1: at (-0.88, 4.64, -0.71)
O2: at (-1.57, 3.47, -1.10)
C3: at (-1.03, 2.29, -0.72)
C4: at (-1.75, 1.15, -1.09)
C5: at (-1.30, -0.11, -0.75)
C6: at (-0.10, -0.25, -0.05)
N7: at (0.38, -1.55, 0.30)
C8: at (0.42, -2.55, -0.64)
C9: at (0.87, -3.79, -0.35)
C10: at (1.35, -4.14, 0.98)
O11: at (1.78, -5.25, 1.27)
C12: at (1.29, -3.03, 1.93)
C13: at (0.82, -1.82, 1.57)
C14: at (0.63, 0.88, 0.31)
C15: at (0.16, 2.15, -0.02)
H16: at (0.11, 4.68, -1.16)
H17: at (-1.47, 5.47, -1.08)
H18: at (-0.79, 4.71, 0.37)
H19: at (-2.68, 1.27, -1.63)
H20: at (-1.87, -0.99, -1.00)
H21: at (0.09, -2.26, -1.63)
H22: at (0.90, -4.55, -1.12)
H23: at (1.61, -3.21, 2.94)
H24: at (0.73, -1.00, 2.27)
H25: at (1.57, 0.77, 0.82)
H26: at (0.74, 3.01, 0.27)

10.04 eV higher:
C1: at (-1.02, 4.57, -0.85)
O2: at (-1.60, 3.37, -1.18)
C3: at (-1.23, 2.24, -0.80)
C4: at (-1.87, 1.26, -0.99)
C5: at (-1.42, -0.14, -0.78)
C6: at (-0.14, -0.26, 0.02)
N7: at (0.31, -1.38, 0.28)
C8: at (0.51, -2.58, -0.85)
C9: at (0.86, -3.74, -0.29)
C10: at (1.33, -4.17, 0.92)
O11: at (1.70, -5.30, 1.20)
C12: at (1.39, -3.06, 1.91)
C13: at (0.89, -1.92, 1.66)
C14: at (0.52, 0.93, 0.40)
C15: at (0.15, 2.29, -0.01)
H16: at (0.11, 4.44, -1.04)
H17: at (-1.56, 5.31, -1.15)
H18: at (-0.82, 4.73, 0.25)
H19: at (-2.65, 1.27, -1.62)
H20: at (-1.81, -1.18, -1.18)
H21: at (-0.04, -2.17, -1.61)
H22: at (1.14, -4.44, -1.25)
H23: at (1.64, -3.16, 2.73)
H24: at (0.64, -1.11, 2.39)
H25: at (1.48, 0.68, 0.84)
H26: at (0.82, 2.90, 0.35)

COC(CCC#N)(OC)C(F)F:

10.74 eV higher:
C1: at (-0.09, -0.76, -2.69)
O2: at (0.52, -0.84, -1.51)
C3: at (0.13, 0.23, -0.35)
C4: at (1.05, 0.03, 0.66)
C5: at (0.67, 0.90, 2.03)
C6: at (1.53, 0.29, 3.06)
N7: at (1.96, 0.11, 4.04)
O8: at (-1.36, -0.25, 0.06)
C9: at (-1.43, -1.58, 0.63)
C10: at (-0.08, 1.65, -1.06)
F11: at (1.03, 2.00, -1.53)
F12: at (-0.47, 2.42, 0.05)
H13: at (0.04, -0.23, -3.22)
H14: at (0.31, -1.70, -3.01)
H15: at (-1.23, -1.05, -2.42)
H16: at (1.18, -0.89, 0.98)
H17: at (2.01, 0.51, 0.34)
H18: at (0.60, 2.13, 1.82)
H19: at (-0.52, 0.52, 2.37)
H20: at (-1.01, -2.35, -0.28)
H21: at (-1.01, -1.31, 1.39)
H22: at (-2.72, -1.68, 0.57)
H23: at (-0.91, 1.58, -1.87)

Relaxed:
C1: at (-0.19, -0.84, -2.60)
O2: at (0.53, -0.74, -1.38)
C3: at (0.02, 0.16, -0.43)
C4: at (1.03, 0.10, 0.71)
C5: at (0.59, 0.83, 1.99)
C6: at (1.39, 0.41, 3.13)
N7: at (2.03, 0.06, 4.03)
O8: at (-1.29, -0.16, -0.05)
C9: at (-1.45, -1.46, 0.51)
C10: at (-0.13, 1.56, -1.04)
F11: at (1.06, 1.96, -1.54)
F12: at (-0.49, 2.45, -0.10)
H13: at (0.03, 0.00, -3.26)
H14: at (0.14, -1.76, -3.07)
H15: at (-1.27, -0.89, -2.42)
H16: at (1.20, -0.95, 0.93)
H17: at (1.98, 0.50, 0.35)
H18: at (0.68, 1.91, 1.88)
H19: at (-0.46, 0.62, 2.20)
H20: at (-1.01, -2.22, -0.13)
H21: at (-1.01, -1.52, 1.51)
H22: at (-2.52, -1.62, 0.59)
H23: at (-0.87, 1.58, -1.83)

C=CO[C@H]([SiH3])/C=C/c1ccc(OC)cc1:

10.44 eV higher:
C1: at (-1.22, -3.03, 2.55)
C2: at (-1.18, -4.10, 1.89)
O3: at (-1.61, -4.00, 0.31)
C4: at (-1.78, -2.49, -0.02)
Si5: at (-2.79, -2.93, -1.86)
C6: at (-0.83, -1.62, -0.29)
C7: at (-0.81, -0.28, -0.04)
C8: at (0.08, 0.62, -0.24)
C9: at (0.00, 2.12, 0.27)
C10: at (1.07, 2.86, 0.08)
C11: at (2.28, 2.54, -0.53)
O12: at (3.14, 3.52, -0.53)
C13: at (3.04, 4.91, -0.11)
C14: at (2.47, 1.48, -1.10)
C15: at (1.34, 0.41, -0.83)
H16: at (-1.51, -1.82, 2.45)
H17: at (-1.09, -3.16, 3.79)
H18: at (-1.11, -5.01, 1.89)
H19: at (-2.59, -2.07, 0.56)
H20: at (-3.96, -3.82, -1.51)
H21: at (-1.75, -3.26, -2.63)
H22: at (-3.47, -1.59, -2.23)
H23: at (0.07, -2.17, -0.62)
H24: at (-1.56, 0.14, 0.37)
H25: at (-0.96, 2.20, 0.74)
H26: at (0.80, 3.97, 0.42)
H27: at (4.23, 5.31, -0.46)
H28: at (2.77, 4.77, 0.85)
H29: at (2.27, 5.26, -0.66)
H30: at (3.31, 0.97, -1.41)
H31: at (1.75, -0.74, -1.04)

Relaxed:
C1: at (-1.25, -2.92, 2.66)
C2: at (-1.26, -3.90, 1.76)
O3: at (-1.58, -3.82, 0.44)
C4: at (-1.96, -2.53, -0.05)
Si5: at (-2.75, -2.86, -1.75)
C6: at (-0.80, -1.60, -0.19)
C7: at (-0.87, -0.29, 0.03)
C8: at (0.19, 0.70, -0.17)
C9: at (0.00, 2.01, 0.26)
C10: at (0.98, 2.99, 0.10)
C11: at (2.19, 2.65, -0.50)
O12: at (3.21, 3.51, -0.71)
C13: at (3.03, 4.85, -0.28)
C14: at (2.40, 1.34, -0.95)
C15: at (1.41, 0.39, -0.79)
H16: at (-1.47, -1.89, 2.43)
H17: at (-0.98, -3.17, 3.68)
H18: at (-1.01, -4.92, 2.02)
H19: at (-2.72, -2.09, 0.61)
H20: at (-3.83, -3.86, -1.62)
H21: at (-1.71, -3.36, -2.67)
H22: at (-3.30, -1.59, -2.25)
H23: at (0.12, -2.07, -0.54)
H24: at (-1.81, 0.12, 0.40)
H25: at (-0.94, 2.28, 0.73)
H26: at (0.79, 3.99, 0.45)
H27: at (3.94, 5.38, -0.53)
H28: at (2.87, 4.89, 0.80)
H29: at (2.18, 5.31, -0.79)
H30: at (3.34, 1.10, -1.43)
H31: at (1.60, -0.61, -1.16)